## Conformers, calculated (gas phase, atoms numbered as in the SMILES, hydrogens last, machine-learned potential, ±0.004 eV)

### COC(=O)[C@@]1(C(=O)N[C@@H]2CCOC2)[C@@H]2CCCC[C@H]2[C@H]1C(N)=O

| conformer | shape | ΔE (eV) |
| --- | --- | --- |
| 1 | C1-O2-C3-O4 -6°; O2-C3-C5-C6 86°; C3-C5-C6-O7 -135°; C5-C6-N8-C9 -180°; C6-N8-C9-C10 -170°; C5 on C14 equatorial; C20 on C19 equatorial | 0.000 |
| 2 | C1-O2-C3-O4 -7°; O2-C3-C5-C6 88°; C3-C5-C6-O7 -135°; C5-C6-N8-C9 177°; C6-N8-C9-C10 -147°; C5 on C14 equatorial; C20 on C19 equatorial; hydrogen bond N8-H···O4 2.29 Å | 0.050 |
| 3 | C1-O2-C3-O4 6°; O2-C3-C5-C6 -113°; C3-C5-C6-O7 149°; C5-C6-N8-C9 -176°; C6-N8-C9-C10 53°; C5 on C14 equatorial; C20 on C19 equatorial; hydrogen bond N8-H···O4 1.99 Å | 0.107 |
| 4 | C1-O2-C3-O4 6°; O2-C3-C5-C6 -113°; C3-C5-C6-O7 145°; C5-C6-N8-C9 -179°; C6-N8-C9-C10 -114°; C5 on C14 equatorial; C20 on C19 equatorial; hydrogen bond N8-H···O4 1.99 Å | 0.124 |
| 5 | C1-O2-C3-O4 2°; O2-C3-C5-C6 -90°; C3-C5-C6-O7 -130°; C5-C6-N8-C9 180°; C6-N8-C9-C10 -160° | 0.232 |

### COC(=O)[C@@]1(C(=O)N[C@@H]2CCOC2)[C@H](C(N)=O)[C@@H]2CCCC[C@@H]21

| conformer | shape | ΔE (eV) |
| --- | --- | --- |
| 1 | C1-O2-C3-O4 6°; O2-C3-C5-C6 96°; C3-C5-C6-O7 -31°; C5-C6-N8-C9 -167°; C6-N8-C9-C10 178°; hydrogen bond N8-H···O17 2.07 Å; hydrogen bond N16-H···O4 2.13 Å | 0.000 |
| 2 | C1-O2-C3-O4 6°; O2-C3-C5-C6 93°; C3-C5-C6-O7 -36°; C5-C6-N8-C9 178°; C6-N8-C9-C10 -73°; hydrogen bond N8-H···O17 2.09 Å; hydrogen bond N16-H···O4 2.13 Å | 0.043 |
| 3 | C1-O2-C3-O4 0°; O2-C3-C5-C6 -88°; C3-C5-C6-O7 138°; C5-C6-N8-C9 -174°; C6-N8-C9-C10 -175° | 0.117 |

### C#Cc1cc(CO)nc(C=O)n1

| conformer | shape | ΔE (eV) |
| --- | --- | --- |
| 1 | C4-C5-C6-O7 -180°; C5-C6-O7-H17 0°; N8-C9-C10-O11 0°; hydrogen bond O7-H···N8 2.01 Å | 0.000 |
| 2 | C4-C5-C6-O7 -1°; C5-C6-O7-H17 179°; N8-C9-C10-O11 0° | 0.047 |
| 3 | C4-C5-C6-O7 -180°; C5-C6-O7-H17 -1°; N8-C9-C10-O11 -180°; hydrogen bond O7-H···N8 2.02 Å | 0.050 |
| 4 | C4-C5-C6-O7 0°; C5-C6-O7-H17 -179°; N8-C9-C10-O11 180° | 0.071 |

### FC(F)(F)OCC#CCCl

| conformer | shape | ΔE (eV) |
| --- | --- | --- |
| 1 | F1-C2-O5-C6 -180°; C2-O5-C6-C7 -180° | 0.000 |
| 2 | F1-C2-O5-C6 64°; C2-O5-C6-C7 94° | 0.010 |

### CCC[C@@H](O)[C@@H](O)CF

| conformer | shape | ΔE (eV) |
| --- | --- | --- |
| 1 | C1-C2-C3-C4 63°; C2-C3-C4-O5 60°; C3-C4-O5-H18 62°; C3-C4-C6-O7 -175°; C4-C6-O7-H20 34°; hydrogen bond O7-H···O5 2.13 Å | 0.000 |
| 2 | C1-C2-C3-C4 -179°; C2-C3-C4-O5 59°; C3-C4-O5-H18 77°; C3-C4-C6-O7 -65°; C4-C6-O7-H20 -174°; hydrogen bond O5-H···O7 2.24 Å | 0.021 |
| 3 | C1-C2-C3-C4 61°; C2-C3-C4-O5 51°; C3-C4-O5-H18 77°; C3-C4-C6-O7 -66°; C4-C6-O7-H20 -173°; hydrogen bond O5-H···O7 2.22 Å | 0.030 |
| 4 | C1-C2-C3-C4 173°; C2-C3-C4-O5 -63°; C3-C4-O5-H18 -54°; C3-C4-C6-O7 55°; C4-C6-O7-H20 171° | 0.035 |
| 5 | C1-C2-C3-C4 -68°; C2-C3-C4-O5 72°; C3-C4-O5-H18 61°; C3-C4-C6-O7 -175°; C4-C6-O7-H20 33°; hydrogen bond O7-H···O5 2.11 Å | 0.038 |

### CCC[C@@H](O)[C@H](O)CF

| conformer | shape | ΔE (eV) |
| --- | --- | --- |
| 1 | C1-C2-C3-C4 -179°; C2-C3-C4-O5 62°; C3-C4-O5-H18 72°; C3-C4-C6-O7 -66°; C4-C6-O7-H20 -167° | 0.000 |
| 2 | C1-C2-C3-C4 -173°; C2-C3-C4-O5 175°; C3-C4-O5-H18 68°; C3-C4-C6-O7 -61°; C4-C6-O7-H20 -169° | 0.013 |
| 3 | C1-C2-C3-C4 174°; C2-C3-C4-O5 -65°; C3-C4-O5-H18 172°; C3-C4-C6-O7 -180°; C4-C6-O7-H20 179°; hydrogen bond O5-H···O7 2.21 Å | 0.030 |
| 4 | C1-C2-C3-C4 178°; C2-C3-C4-O5 63°; C3-C4-O5-H18 -54°; C3-C4-C6-O7 -68°; C4-C6-O7-H20 -41°; hydrogen bond O7-H···O5 2.15 Å | 0.041 |
| 5 | C1-C2-C3-C4 -58°; C2-C3-C4-O5 180°; C3-C4-O5-H18 -175°; C3-C4-C6-O7 -69°; C4-C6-O7-H20 -35°; hydrogen bond O7-H···O5 2.16 Å | 0.049 |